# Bond dissociation enthalpies (calculated, gas phase, 298.15 K, ±2 kJ/mol)

## C=C(C)CN=C=S

bond	radicals formed	bond dissociation enthalpy (kJ/mol)
C-H	[CH]=C(C)CN=C=S + hydrogen atom, [H]	470.3
C-C	C=[C]CN=C=S + methyl radical, [CH3]	421.0
C-H	[CH2]C(=C)CN=C=S + hydrogen atom, [H]	375.1
C-C	C=[C]C + [CH2]N=C=S	374.0
C-H	C=C(C)[CH]N=C=S + hydrogen atom, [H]	332.4
C-N	[CH2]C(=C)C + [N]=C=S	254.4

## CC(CF)N=[N+]=[N-]

bond	radicals formed	bond dissociation enthalpy (kJ/mol)
C-F	[CH2]C(C)N=[N+]=[N-] + fluorine atom, [F]	473.5
C-H	[CH2]C(CF)N=[N+]=[N-] + hydrogen atom, [H]	433.9
C-H	CC([CH]F)N=[N+]=[N-] + hydrogen atom, [H]	420.6
C-H	C[C](CF)N=[N+]=[N-] + hydrogen atom, [H]	374.9
C-C	C[CH]N=[N+]=[N-] + [CH2]F	345.4
C-C	methyl radical, [CH3] + [N-]=[N+]=N[CH]CF	345.2
C-N	C[CH]CF + [N]=[N+]=[N-]	303.8

## COc1ccc2ccc(S)cc2n1

bond	radicals formed	bond dissociation enthalpy (kJ/mol)
C-H	COc1ccc2ccc(S)[c]c2n1 + hydrogen atom, [H]	480.7
C-H	COc1[c]cc2ccc(S)cc2n1 + hydrogen atom, [H]	480.3
C-H	COc1ccc2c[c]c(S)cc2n1 + hydrogen atom, [H]	474.9
C-H	COc1c[c]c2ccc(S)cc2n1 + hydrogen atom, [H]	472.3
C-H	COc1ccc2[c]cc(S)cc2n1 + hydrogen atom, [H]	472.3
C-O	methoxy radical, C[O] + Sc1ccc2cc[c]nc2c1	439.9
C-H	[CH2]Oc1ccc2ccc(S)cc2n1 + hydrogen atom, [H]	412.3
C-S	COc1ccc2cc[c]cc2n1 + sulfanyl radical, [SH]	368.5
S-H	COc1ccc2ccc([S])cc2n1 + hydrogen atom, [H]	338.0
C-O	methyl radical, [CH3] + [O]c1ccc2ccc(S)cc2n1	313.2

## CC(=O)OC(F)CCC(=O)O

bond	radicals formed	bond dissociation enthalpy (kJ/mol)
C-F	CC(=O)O[CH]CCC(=O)O + fluorine atom, [F]	492.2
O-H	CC(=O)OC(F)CCC([O])=O + hydrogen atom, [H]	460.8
C-O	CC(=O)OC(F)CC[C]=O + hydroxyl radical, [OH]	460.5
C-H	CC(=O)OC(F)[CH]CC(=O)O + hydrogen atom, [H]	426.1
C-H	CC(=O)O[C](F)CCC(=O)O + hydrogen atom, [H]	424.9
C-H	[CH2]C(=O)OC(F)CCC(=O)O + hydrogen atom, [H]	414.1
C-C	CC(=O)O[CH]F + [CH2]CC(=O)O	400.2
C-O	acetyl radical, C[C]=O + [O]C(F)CCC(=O)O	399.7
C-C	methyl radical, [CH3] + O=[C]OC(F)CCC(=O)O	399.4
C-H	CC(=O)OC(F)C[CH]C(=O)O + hydrogen atom, [H]	398.3
C-O	CC([O])=O + O=C(O)CC[CH]F	397.7
C-C	[CH2]CC(F)OC(C)=O + O=[C]O	391.0
C-C	[CH2]C(F)OC(C)=O + [CH2]C(=O)O	371.7

## S=CCOc1ccccc1

bond	radicals formed	bond dissociation enthalpy (kJ/mol)
C-H	S=CCOc1cc[c]cc1 + hydrogen atom, [H]	475.8
C-H	S=CCOc1c[c]ccc1 + hydrogen atom, [H]	471.1
C-H	S=CCOc1[c]cccc1 + hydrogen atom, [H]	470.5
C-O	[O]CC=S + phenyl radical, [c]1ccccc1	424.3
C-H	S=[C]COc1ccccc1 + hydrogen atom, [H]	385.0
C-C	[CH]=S + [CH2]Oc1ccccc1	339.8
C-H	S=C[CH]Oc1ccccc1 + hydrogen atom, [H]	302.8
C-O	[CH2]C=S + phenoxy radical, [O]c1ccccc1	189.8

## NS(=O)(=O)CBr

bond	radicals formed	bond dissociation enthalpy (kJ/mol)
N-H	[NH]S(=O)(=O)CBr + hydrogen atom, [H]	450.0
C-H	NS(=O)(=O)[CH]Br + hydrogen atom, [H]	414.7
N-S	amino radical, [NH2] + O=[S](=O)CBr	333.0
C-S	N[S](=O)=O + [CH2]Br	292.0
C-Br	[CH2]S(N)(=O)=O + bromine atom, [Br]	286.0

## C=C(C)C=CCBr

bond	radicals formed	bond dissociation enthalpy (kJ/mol)
C-C	C=[C]C + [CH]=CCBr	480.2
C-H	[CH]=C(C)C=CCBr + hydrogen atom, [H]	471.7
C-H	C=C(C)C=[C]CBr + hydrogen atom, [H]	450.5
C-H	C=C(C)[C]=CCBr + hydrogen atom, [H]	435.5
C-C	[CH]=CC(=C)C + [CH2]Br	424.9
C-C	C=[C]C=CCBr + methyl radical, [CH3]	381.7
C-H	[CH2]C(=C)C=CCBr + hydrogen atom, [H]	380.8
C-H	C=C(C)C=C[CH]Br + hydrogen atom, [H]	341.7
C-Br	[CH2]C=CC(=C)C + bromine atom, [Br]	218.2

## c1ccc(-c2cscc2-c2ccccc2)cc1

bond	radicals formed	bond dissociation enthalpy (kJ/mol)
C-C	phenyl radical, [c]1ccccc1 + [c]1cscc1-c1ccccc1	502.3
C-H	[c]1scc(-c2ccccc2)c1-c1ccccc1 + hydrogen atom, [H]	492.7
C-H	[c]1ccccc1-c1cscc1-c1ccccc1 + hydrogen atom, [H]	472.6
C-H	[c]1ccc(-c2cscc2-c2ccccc2)cc1 + hydrogen atom, [H]	472.3
C-H	[c]1cccc(-c2cscc2-c2ccccc2)c1 + hydrogen atom, [H]	471.0